**Bond lengths and angles, calculated (isolated molecules, atoms numbered as in the SMILES, hydrogens last)**

**C#C[C@@H]1CCC[C@@H]2CC[C@H]21**

bond	length (Å)
C1#C2	1.206
C2-C3	1.462
C3-C4	1.548
C4-C5	1.537
C5-C6	1.539
C6-C7	1.508
C7-C8	1.544
C8-C9	1.560
C9-C10	1.541
C10-C3	1.516
C10-C7	1.525

angle	value (degrees)
C1-C2-C3	178.4
C2-C3-C4	111.2
C2-C3-C10	113.7
C4-C3-C10	104.9
C3-C4-C5	114.0
C4-C5-C6	114.3
C5-C6-C7	105.4
C6-C7-C8	131.3
C6-C7-C10	112.4
C8-C7-C10	87.3
C7-C8-C9	86.5
C8-C9-C10	86.2
C9-C10-C3	130.7
C9-C10-C7	87.9

**C#C[C@@H]1CCC[C@H]2CC[C@@H]21**

bond	length (Å)
C1#C2	1.206
C2-C3	1.463
C3-C4	1.550
C4-C5	1.537
C5-C6	1.539
C6-C7	1.509
C7-C8	1.544
C8-C9	1.559
C9-C10	1.540
C10-C3	1.521
C10-C7	1.525

angle	value (degrees)
C1-C2-C3	179.1
C2-C3-C4	111.9
C2-C3-C10	112.2
C4-C3-C10	104.6
C3-C4-C5	114.5
C4-C5-C6	114.1
C5-C6-C7	105.4
C6-C7-C8	131.2
C6-C7-C10	112.3
C8-C7-C10	87.3
C7-C8-C9	86.5
C8-C9-C10	86.2
C9-C10-C3	131.0
C9-C10-C7	87.8

**C#C[C@@H]1CCC[C@H]2CCN(C#C)[C@H]21**

bond	length (Å)
C1#C2	1.206
C2-C3	1.465
C3-C4	1.533
C4-C5	1.523
C5-C6	1.523
C6-C7	1.529
C7-C8	1.530
C8-C9	1.535
C9-N10	1.475
N10-C11	1.340
C11#C12	1.209
N10-C13	1.468
C13-C3	1.532
C13-C7	1.528

angle	value (degrees)
C1-C2-C3	178.8
C2-C3-C4	111.2
C2-C3-C13	109.1
C4-C3-C13	111.5
C3-C4-C5	111.0
C4-C5-C6	110.2
C5-C6-C7	112.5
C6-C7-C8	111.3
C6-C7-C13	112.2
C8-C7-C13	101.1
C7-C8-C9	104.1
C8-C9-N10	104.0
C9-N10-C11	118.7
C9-N10-C13	110.2